# Vibrations, calculated (gas phase, harmonic)

## C=C[C@H](CCO)C[C@H](C=C)SC, C10H18OS

Vibrational wavenumbers, cm⁻¹: 30, 54, 66, 77, 87, 89, 102, 130, 158, 193, 219, 254, 260, 269, 310, 329, 355, 368, 472, 500, 535, 639, 696, 735, 756, 798, 861, 929, 933, 936, 958, 981, 987, 1015, 1018, 1021, 1026, 1040, 1081, 1104, 1119, 1150, 1179, 1203, 1245, 1253, 1280, 1282, 1313, 1318, 1324, 1339, 1343, 1356, 1380, 1390, 1458, 1459, 1464, 1473, 1484, 1492, 1496, 1532, 1683, 1691, 3004, 3019, 3029, 3041, 3043, 3050, 3053, 3072, 3095, 3123, 3129, 3140, 3142, 3147, 3154, 3233, 3235, 3859
Zero-point energy: 163.9 kcal/mol
Entropy at 298.15 K (vibrations below 60 cm^-1 counted as 60): 529.4 J/(mol K)
Rotational constants (GHz): 0.972, 0.425, 0.376

## C=C[C@H](CCO)C[C@H](C=C)[N+](=O)[O-], C9H15NO3

Vibrational wavenumbers, cm⁻¹: 29, 32, 46, 66, 77, 84, 110, 144, 216, 225, 250, 270, 288, 310, 326, 385, 427, 488, 509, 550, 629, 692, 744, 789, 808, 845, 912, 916, 947, 951, 960, 980, 1013, 1018, 1026, 1054, 1098, 1108, 1109, 1136, 1163, 1223, 1243, 1264, 1288, 1309, 1320, 1324, 1347, 1368, 1376, 1386, 1395, 1409, 1424, 1465, 1466, 1480, 1497, 1515, 1611, 1692, 1695, 3011, 3030, 3033, 3054, 3069, 3092, 3112, 3119, 3134, 3143, 3150, 3178, 3236, 3245, 3844
Zero-point energy: 147.6 kcal/mol
Entropy at 298.15 K (vibrations below 60 cm^-1 counted as 60): 515.6 J/(mol K)
Rotational constants (GHz): 1.236, 0.408, 0.388

## C=C[C@H](CCO)C[C@@H](C=C)[N+](=O)[O-], C9H15NO3

Vibrational wavenumbers, cm⁻¹: 30, 48, 62, 65, 70, 88, 122, 151, 215, 258, 260, 297, 319, 358, 382, 416, 431, 475, 522, 557, 633, 669, 703, 777, 805, 859, 902, 916, 948, 961, 965, 985, 993, 1017, 1021, 1061, 1098, 1110, 1132, 1157, 1182, 1218, 1239, 1264, 1284, 1315, 1320, 1324, 1337, 1369, 1388, 1396, 1404, 1410, 1418, 1465, 1465, 1480, 1484, 1522, 1608, 1691, 1695, 3019, 3027, 3040, 3054, 3083, 3099, 3111, 3128, 3128, 3143, 3151, 3171, 3235, 3247, 3804
Zero-point energy: 148.0 kcal/mol
Entropy at 298.15 K (vibrations below 60 cm^-1 counted as 60): 508.3 J/(mol K)
Rotational constants (GHz): 0.943, 0.560, 0.485

## C=C[C@H](CCO)C[C@H](C=C)c1ccc(Cl)cc1, C15H19ClO

Vibrational wavenumbers, cm⁻¹: 23, 26, 38, 46, 63, 81, 100, 120, 136, 183, 190, 220, 252, 260, 282, 304, 345, 358, 370, 385, 415, 450, 490, 503, 528, 572, 630, 644, 699, 732, 736, 796, 828, 841, 846, 876, 914, 930, 940, 940, 963, 984, 991, 1019, 1026, 1029, 1035, 1038, 1072, 1092, 1118, 1119, 1123, 1140, 1173, 1189, 1196, 1224, 1248, 1260, 1268, 1294, 1310, 1315, 1326, 1330, 1345, 1359, 1379, 1387, 1391, 1438, 1454, 1456, 1464, 1478, 1498, 1526, 1528, 1620, 1643, 1689, 1691, 3012, 3018, 3025, 3026, 3052, 3061, 3073, 3088, 3115, 3141, 3142, 3154, 3175, 3183, 3209, 3211, 3232, 3238, 3859
Zero-point energy: 190.6 kcal/mol
Entropy at 298.15 K (vibrations below 60 cm^-1 counted as 60): 577.0 J/(mol K)
Rotational constants (GHz): 0.970, 0.156, 0.152

## C=C[C@H](CCO)C[C@H](C=C)c1ccc(N)cc1, C15H21NO

Vibrational wavenumbers, cm⁻¹: 24, 28, 46, 53, 66, 85, 120, 125, 153, 198, 202, 233, 268, 283, 299, 311, 324, 356, 380, 396, 400, 416, 485, 508, 517, 543, 579, 641, 652, 667, 688, 742, 797, 821, 830, 835, 845, 878, 903, 922, 936, 936, 952, 974, 989, 1000, 1022, 1023, 1033, 1036, 1075, 1094, 1108, 1122, 1131, 1144, 1164, 1198, 1207, 1216, 1234, 1261, 1276, 1303, 1308, 1324, 1326, 1332, 1348, 1358, 1374, 1386, 1389, 1399, 1423, 1449, 1465, 1472, 1478, 1499, 1520, 1556, 1633, 1657, 1674, 1683, 1691, 3011, 3020, 3024, 3028, 3038, 3076, 3081, 3104, 3124, 3141, 3141, 3149, 3162, 3166, 3179, 3184, 3231, 3232, 3565, 3666, 3834
Zero-point energy: 207.2 kcal/mol
Entropy at 298.15 K (vibrations below 60 cm^-1 counted as 60): 571.7 J/(mol K)
Rotational constants (GHz): 0.828, 0.222, 0.203

## C=C[C@H](CCO)C[C@@H](C=C)c1ccc(N)cc1, C15H21NO

Vibrational wavenumbers, cm⁻¹: 14, 40, 47, 67, 70, 88, 108, 120, 152, 187, 197, 246, 275, 280, 306, 330, 356, 372, 381, 395, 418, 444, 479, 489, 532, 548, 576, 634, 652, 664, 688, 736, 778, 806, 834, 838, 852, 896, 912, 933, 936, 952, 971, 974, 974, 989, 1021, 1025, 1028, 1033, 1075, 1093, 1103, 1121, 1130, 1144, 1168, 1197, 1207, 1222, 1231, 1265, 1289, 1301, 1307, 1322, 1329, 1337, 1351, 1357, 1369, 1389, 1392, 1403, 1416, 1455, 1464, 1471, 1480, 1495, 1519, 1556, 1631, 1657, 1674, 1686, 1689, 3016, 3020, 3022, 3030, 3051, 3078, 3079, 3098, 3125, 3139, 3143, 3156, 3164, 3165, 3180, 3182, 3230, 3239, 3565, 3667, 3796
Zero-point energy: 207.4 kcal/mol
Entropy at 298.15 K (vibrations below 60 cm^-1 counted as 60): 567.8 J/(mol K)
Rotational constants (GHz): 0.524, 0.352, 0.302